Calculated bonds broken and formed (gas phase, 298.15 K, bond dissociation enthalpies in kJ/mol, ±1.8 kJ/mol):

N#Cc1ncn[nH]1 + [H][H] (hydrogen) -> c1nc[nH]n1 + C#N (hydrogen cyanide); broken C-C in N#Cc1ncn[nH]1 558, H-H in [H][H] (hydrogen) 435; formed C-H in c1nc[nH]n1 496, C-H in C#N (hydrogen cyanide) 528; ΔH 993 - 1024 = -31 kJ/mol